Enthalpies of homolysis, calculated (gas phase, 298.15 K, ±2 kJ/mol):

CC(=O)CC(S)C(=O)NCCc1ccccc1:

bond,radicals formed,enthalpy of homolysis (kJ/mol)
C-C,[CH3] + O=[C]CC(S)C(=O)NCCc1ccccc1,365
C-C,C[C]=O + [CH2]C(S)C(=O)NCCc1ccccc1,359
C-C,[CH2]C(C)=O + O=C([CH]S)NCCc1ccccc1,324
C-S,CC(=O)C[CH]C(=O)NCCc1ccccc1 + [SH],297
C-C,CC(=O)C[CH]S + O=[C]NCCc1ccccc1,359
C-N,CC(=O)CC(S)[C]=O + [NH]CCc1ccccc1,430
C-N,CC(=O)CC(S)C([NH])=O + [CH2]Cc1ccccc1,423
C-C,[CH2]NC(=O)C(S)CC(C)=O + [CH2]c1ccccc1,311
C-C,[CH2]CNC(=O)C(S)CC(C)=O + [c]1ccccc1,441
C-H,[CH2]C(=O)CC(S)C(=O)NCCc1ccccc1 + [H],405
C-H,CC(=O)[CH]C(S)C(=O)NCCc1ccccc1 + [H],385
C-H,CC(=O)C[C](S)C(=O)NCCc1ccccc1 + [H],374
S-H,CC(=O)CC([S])C(=O)NCCc1ccccc1 + [H],370
N-H,CC(=O)CC(S)C(=O)[N]CCc1ccccc1 + [H],465
C-H,CC(=O)CC(S)C(=O)N[CH]Cc1ccccc1 + [H],405
C-H,CC(=O)CC(S)C(=O)NC[CH]c1ccccc1 + [H],370
C-H,CC(=O)CC(S)C(=O)NCCc1[c]cccc1 + [H],471
C-H,CC(=O)CC(S)C(=O)NCCc1c[c]ccc1 + [H],471
C-H,CC(=O)CC(S)C(=O)NCCc1cc[c]cc1 + [H],472

CN(C)c1nc(C(C)(C)C)co1:

bond,radicals formed,enthalpy of homolysis (kJ/mol)
C-N,[CH3] + C[N]c1nc(C(C)(C)C)co1,291
C-N,C[N]C + CC(C)(C)c1co[c]n1,450
C-C,CN(C)c1n[c]co1 + C[C](C)C,454
C-C,C[C](C)c1coc(N(C)C)n1 + [CH3],319
C-H,[CH2]N(C)c1nc(C(C)(C)C)co1 + [H],390
C-H,[CH2]C(C)(C)c1coc(N(C)C)n1 + [H],430
C-H,CN(C)c1nc(C(C)(C)C)[c]o1 + [H],508